## Computed reaction energies (isolated molecules, 298.15 K, ±0.7 kcal/mol)

reaction: reaction enthalpy (kcal/mol)
NC(=O)c1ccc(C(F)F)[nH]1 + O -> N + O=C(O)c1ccc(C(F)F)[nH]1: 1.4
NC(=O)c1ccc(C(F)F)[nH]1 + O[N+](=O)[O-] -> NC(=O)c1[nH]c(C(F)F)cc1[N+](=O)[O-] + O: -29.7
NC(=O)c1ccc(C(F)F)[nH]1 + O[N+](=O)[O-] -> NC(=O)c1cc([N+](=O)[O-])c(C(F)F)[nH]1 + O: -28.3
NC(=O)c1ccc(C(F)F)[nH]1 + ClCl -> NC(=O)c1[nH]c(C(F)F)cc1Cl + Cl: -27.8
COc1cc(SC)ccn1 + ClCl -> COc1nccc(SC)c1Cl + Cl: -23.9
COc1cc(SC)ccn1 + ClCl -> COc1cc(SCCl)ccn1 + Cl: -25.6
COc1cc(SC)ccn1 + OO -> COc1cc(S(C)=O)ccn1 + O: -48.4
COc1cc(SC)ccn1 + ClCl -> COc1cc(SC)c(Cl)cn1 + Cl: -24.9
CC(C)N1CCC(O)CC1 -> CC(C)N1CC=CCC1 + O: 11.1
CC(C)N1CCC(O)CC1 + ClCl -> CC(C)N1CCC(O)C(Cl)C1 + Cl: -33.3
CC(C)N1CCC(O)CC1 -> CC(C)N1CCC(=O)CC1 + [H][H]: 14.8
CC(C)N1CCC(O)CC1 + ClCl -> CC(C)N1CCC(O)(Cl)CC1 + Cl: -36.3
CC(=O)NN1CCC(C(F)(F)F)CC1=O + O -> CC(=O)O + NN1CCC(C(F)(F)F)CC1=O: 2.3
CC(=O)NN1CCC(C(F)(F)F)CC1=O + ClCl -> O=C(CCl)NN1CCC(C(F)(F)F)CC1=O + Cl: -25.1
CC(=O)NN1CCC(C(F)(F)F)CC1=O + C -> CC(=O)NN1CCC(C)CC1=O + FC(F)F: 8.1
CC(=O)NN1CCC(C(F)(F)F)CC1=O + ClCl -> CC(=O)NN1CCC(Cl)(C(F)(F)F)CC1=O + Cl: -26.6
COc1ccc(CO)[nH]1 + ClCl -> COc1ccc(C(O)Cl)[nH]1 + Cl: -33.0
COc1ccc(CO)[nH]1 + ClCl -> COc1[nH]c(CO)cc1Cl + Cl: -24.3
COc1ccc(CO)[nH]1 -> COc1ccc(C=O)[nH]1 + [H][H]: 9.5
COc1ccc(CO)[nH]1 + O[N+](=O)[O-] -> COc1cc([N+](=O)[O-])c(CO)[nH]1 + O: -32.6
C=CC(=O)OCCCO -> C=CCOC(=O)C=C + O: 12.9
C=CC(=O)OCCCO + C=CC=C -> O=C(OCCCO)C1CC=CCC1: -36.6
C=CC(=O)OCCCO + [H][H] -> CCC(=O)OCCCO: -27.2
C=CC(=O)OCCCO + O -> CC(O)C(=O)OCCCO: -9.3